Heats of reaction, computed (gas phase, 298.15 K, from a machine-learned potential, ±3 kJ/mol):

reaction: ΔH (kJ/mol)
CN(C)c1cc(F)n[nH]1 + ClCl (chlorine) -> CN(CCl)c1cc(F)n[nH]1 + Cl (hydrogen chloride): -135.4
C=Cc1c[nH]c(C2CC2)n1 + Br (hydrogen bromide) -> CC(Br)c1c[nH]c(C2CC2)n1: -66.9
C#CCOc1cccc(NC(C)=O)c1 + [H][H] (hydrogen) -> C=CCOc1cccc(NC(C)=O)c1: -180.6